Relaxed molecules: calculated positions (Å); atoms in no particular order

atom x y z
H1 -0.635 1.945 -1.577
H2 -1.375 1.186 0.461
H3 1.580 -1.833 -0.430
C4 0.234 -0.212 -0.082
C5 -0.133 -2.532 0.668
C6 0.443 1.909 -1.556
H7 1.999 0.387 -1.172
H8 0.528 2.449 0.594
H9 2.093 2.706 -0.302
H10 -2.707 -0.559 1.600
N11 -1.329 -2.061 1.207
H12 -1.884 -2.759 1.677
O13 0.171 -3.711 0.782
C14 1.079 0.787 -0.771
C15 -1.757 -0.771 1.134
C16 -1.015 0.171 0.507
H17 0.928 2.200 -2.475
C18 0.644 -1.511 0.001
C19 1.136 2.209 -0.266

Bonds of each atom but hydrogen, with their lengths:
C4: C14 1.479, C16 1.433, C18 1.365
C5: N11 1.394, O13 1.223, C18 1.446
C6: H1 1.079, C14 1.510, H17 1.079, C19 1.495
N11: C5 1.394, H12 1.008, C15 1.361
O13: C5 1.223
C14: C4 1.479, C6 1.510, H7 1.080, C19 1.510
C15: H10 1.079, N11 1.361, C16 1.353
C16: H2 1.078, C4 1.433, C15 1.353
C18: H3 1.080, C4 1.365, C5 1.446
C19: C6 1.495, H8 1.080, H9 1.079, C14 1.510

Double bond: C5=O13
Aromatic bonds: C4:C16, C4:C18, C5:N11, C5:C18, N11:C15, C15:C16

SMILES: O=c1cc(C2CC2)cc[nH]1

Atoms in the order of the SMILES: O13, C5, C18, C4, C14, C19, C6, C16, C15, N11

atom x y z
H1 0.871 0.413 -2.010
C2 0.403 -0.312 -1.352
O3 -2.418 -0.222 -0.208
H4 -0.689 2.855 -0.653
H5 0.873 1.003 0.341
O6 2.088 -2.706 0.459
H7 -2.438 2.627 -0.907
H8 -1.288 1.707 -1.904
O9 0.636 -1.489 3.146
S10 -1.530 0.841 0.315
C11 -1.466 2.142 -0.922
C12 0.391 -1.008 0.902
C13 1.381 -1.833 0.072
N14 0.977 -0.743 2.250
H15 -0.515 -1.592 1.060
C16 0.163 0.226 0.059
H17 -0.524 -0.685 -1.787
O18 1.320 -1.409 -1.204
O19 1.768 0.184 2.344

Bonds of each atom but hydrogen, with their lengths:
C2: H1 1.085, C16 1.529, H17 1.090, O18 1.437
O3: S10 1.481
O6: C13 1.188
O9: N14 1.215
S10: O3 1.481, C11 1.796, C16 1.819
C11: H4 1.088, H7 1.086, H8 1.089, S10 1.796
C12: C13 1.533, N14 1.494, H15 1.089, C16 1.512
C13: O6 1.188, C12 1.533, O18 1.346
N14: O9 1.215, C12 1.494, O19 1.222
C16: C2 1.529, H5 1.090, S10 1.819, C12 1.512
O18: C2 1.437, C13 1.346
O19: N14 1.222

Double bonds: O3=S10, O6=C13, N14=O19

SMILES: C[S@@](=O)[C@@H]1COC(=O)[C@H]1[N+](=O)[O-]

Atoms in the order of the SMILES: C11, S10, O3, C16, C2, O18, C13, O6, C12, N14, O19, O9

atom x y z
H1 1.510 -0.411 -1.407
H2 1.563 2.806 0.089
C3 -1.787 0.365 0.319
C4 -0.371 0.571 0.346
O5 1.416 1.864 0.195
C6 0.965 -1.168 -0.846
C7 0.533 -0.616 0.512
H8 1.406 -0.313 1.087
H9 -0.003 -1.378 1.074
N10 0.020 1.787 0.182
C11 -2.964 0.103 0.305
H12 -4.006 -0.102 0.291
H13 0.101 -1.475 -1.432
H14 1.614 -2.033 -0.716

Bonds of each atom but hydrogen, with their lengths:
C3: C4 1.431, C11 1.206
C4: C3 1.431, C7 1.501, N10 1.288
O5: H2 0.959, N10 1.398
C6: H1 1.088, C7 1.528, H13 1.088, H14 1.089
C7: C4 1.501, C6 1.528, H8 1.088, H9 1.088
N10: C4 1.288, O5 1.398
C11: C3 1.206, H12 1.062

Double bond: C4=N10
Triple bond: C3#C11

SMILES: C#C/C(CC)=N/O

Atoms in the order of the SMILES: C11, C3, C4, C7, C6, N10, O5

atom x y z
H1 2.780 -0.190 0.605
H2 1.380 0.864 -1.024
C3 -2.328 2.858 0.092
O4 1.940 -2.047 2.820
C5 1.277 -1.224 -0.531
C6 -1.121 1.086 1.503
H7 -1.660 0.976 2.446
C8 -0.629 -1.385 -2.567
H9 0.938 -3.329 -0.274
H10 -2.664 3.886 0.058
H11 -0.301 0.724 -2.813
H12 3.007 -1.941 0.548
O13 -1.012 2.634 -0.423
H14 -3.058 2.108 -0.187
O15 1.265 1.402 1.642
O16 0.385 -0.622 2.109
H17 -0.762 3.256 1.578
C18 -1.230 2.484 0.979
C19 0.308 0.686 1.734
H20 -0.739 -3.475 -2.078
C21 -0.276 -2.525 -1.849
C22 -0.027 -0.168 -2.271
C23 0.670 -2.443 -0.837
C24 0.926 -0.089 -1.258
H25 -1.558 0.379 0.796
C26 2.264 -1.148 0.607
H27 -1.368 -1.447 -3.354
C28 1.592 -1.313 1.951

Bonds of each atom but hydrogen, with their lengths:
C3: H10 1.082, O13 1.431, H14 1.083, C18 1.460
O4: C28 1.190
C5: C23 1.396, C24 1.393, C26 1.508
C6: H7 1.092, C18 1.497, C19 1.502, H25 1.091
C8: C21 1.393, C22 1.390, H27 1.081
O13: C3 1.431, C18 1.427
O15: C19 1.199
O16: C19 1.363, C28 1.400
C18: C3 1.460, C6 1.497, O13 1.427, H17 1.083
C19: C6 1.502, O15 1.199, O16 1.363
C21: C8 1.393, H20 1.081, C23 1.388
C22: C8 1.390, H11 1.079, C24 1.393
C23: C5 1.396, H9 1.083, C21 1.388
C24: H2 1.081, C5 1.393, C22 1.393
C26: H1 1.088, C5 1.508, H12 1.088, C28 1.512
C28: O4 1.190, O16 1.400, C26 1.512

Double bonds: O4=C28, O15=C19
Aromatic bonds: C5:C23, C5:C24, C8:C21, C8:C22, C21:C23, C22:C24

SMILES: O=C(Cc1ccccc1)OC(=O)C[C@@H]1CO1

Atoms in the order of the SMILES: O4, C28, C26, C5, C24, C22, C8, C21, C23, O16, C19, O15, C6, C18, C3, O13

atom x y z
H1 2.408 -1.203 -0.758
C2 -1.297 -0.509 0.288
H3 0.029 3.206 0.659
H4 -1.048 -1.945 1.798
F5 1.601 -1.368 1.820
C6 0.834 -1.716 0.689
C7 -0.593 -1.407 0.978
H8 0.982 -2.791 0.571
N9 0.147 2.289 0.267
H10 -1.359 0.182 -1.721
O11 -1.849 2.425 -0.794
H12 -2.330 -0.311 0.543
C13 1.386 -0.979 -0.483
C14 0.684 -0.076 -1.170
C15 -0.873 1.781 -0.467
H16 1.140 0.434 -2.008
C17 -0.726 0.297 -0.840
H18 0.866 1.690 0.629

Bonds of each atom but hydrogen, with their lengths:
C2: C7 1.333, H12 1.082, C17 1.499
F5: C6 1.410
C6: F5 1.410, C7 1.488, H8 1.092, C13 1.490
C7: C2 1.333, H4 1.081, C6 1.488
N9: H3 1.004, C15 1.355, H18 1.003
O11: C15 1.214
C13: H1 1.082, C6 1.490, C14 1.334
C14: C13 1.334, H16 1.082, C17 1.495
C15: N9 1.355, O11 1.214, C17 1.537
C17: C2 1.499, H10 1.091, C14 1.495, C15 1.537

Double bonds: C2=C7, O11=C15, C13=C14

SMILES: NC(=O)[C@H]1C=C[C@@H](F)C=C1

Atoms in the order of the SMILES: N9, C15, O11, C17, C14, C13, C6, F5, C7, C2

atom x y z
H1 2.718 1.663 1.650
H2 2.937 -0.509 -0.478
O3 -1.335 -1.237 0.944
H4 1.225 -0.698 -0.849
C5 1.943 -0.111 -0.275
C6 -3.138 1.240 -3.188
H7 2.673 -2.054 1.496
H8 1.904 0.917 -0.638
C9 0.274 0.460 1.523
H10 -2.900 2.183 -1.326
H11 2.497 0.612 3.055
H12 -1.573 -1.765 -1.424
H13 -1.084 -0.669 -2.565
H14 -3.511 2.127 -3.681
C15 -2.802 1.271 -1.902
H16 1.492 -1.699 2.761
O17 -1.239 0.647 -0.278
H18 0.941 -2.237 1.178
C19 -2.294 0.089 -1.137
C20 -0.849 -0.150 0.730
H21 0.045 0.320 2.581
H22 0.317 1.526 1.309
H23 -3.058 0.331 -3.766
C24 1.685 -1.631 1.690
C25 1.647 -0.178 1.221
C26 2.699 0.624 1.982
N27 -1.849 -0.965 -1.974
H28 -3.054 -0.303 -0.463
H29 3.690 0.197 1.823

Bonds of each atom but hydrogen, with their lengths:
O3: C20 1.210
C5: H2 1.090, H4 1.091, H8 1.091, C25 1.526
C6: H14 1.081, C15 1.330, H23 1.080
C9: C20 1.504, H21 1.092, H22 1.088, C25 1.544
C15: C6 1.330, H10 1.083, C19 1.497
O17: C19 1.470, C20 1.343
C19: C15 1.497, O17 1.470, N27 1.418, H28 1.089
C20: O3 1.210, C9 1.504, O17 1.343
C24: H7 1.092, H16 1.090, H18 1.088, C25 1.527
C25: C5 1.526, C9 1.544, C24 1.527, C26 1.526
C26: H1 1.091, H11 1.092, C25 1.526, H29 1.091
N27: H12 1.009, H13 1.011, C19 1.418

Double bonds: O3=C20, C6=C15

SMILES: C=C[C@@H](N)OC(=O)CC(C)(C)C

Atoms in the order of the SMILES: C6, C15, C19, N27, O17, C20, O3, C9, C25, C26, C24, C5